Vibrations of CO[C@H]1[C@@H](C(C)(C)C)Cc2cc(F)cnc2N1CNc1ncco1, C17H23FN4O2 (computed, isolated molecules, harmonic)

Vibrational wavenumbers, cm⁻¹: 25, 34, 44, 60, 70, 86, 95, 111, 148, 154, 169, 178, 226, 236, 242, 256, 266, 284, 291, 303, 320, 325, 334, 365, 378, 393, 413, 423, 449, 471, 486, 505, 510, 542, 567, 595, 610, 627, 663, 702, 714, 733, 742, 762, 772, 780, 820, 864, 899, 917, 924, 928, 932, 944, 947, 955, 962, 984, 998, 1016, 1043, 1052, 1076, 1084, 1092, 1114, 1119, 1136, 1158, 1166, 1175, 1182, 1194, 1211, 1219, 1242, 1251, 1262, 1269, 1286, 1287, 1303, 1322, 1325, 1367, 1371, 1378, 1386, 1398, 1399, 1402, 1417, 1429, 1438, 1468, 1474, 1476, 1484, 1490, 1496, 1498, 1499, 1512, 1516, 1520, 1527, 1530, 1539, 1587, 1631, 1657, 1663, 2997, 3018, 3022, 3025, 3033, 3051, 3064, 3082, 3089, 3094, 3098, 3099, 3102, 3104, 3106, 3135, 3140, 3147, 3193, 3193, 3268, 3313, 3588
Zero-point energy: 246.8 kcal/mol
Entropy at 298.15 K (vibrations below 60 cm^-1 counted as 60): 644.3 J/(mol K)
Rotational constants (GHz): 0.262, 0.222, 0.164